Reaction enthalpies from bond strengths (calculated, isolated molecules, 298.15 K, bond dissociation enthalpies in kcal/mol, ±0.5 kcal/mol)

CC(=O)OC1CC(Cl)OC1=O + F → CC(=O)OC1CC(F)OC1=O + Cl
Broken: C-Cl in CC(=O)OC1CC(Cl)OC1=O 82.9, F-H in F 136.3
Formed: C-F in CC(=O)OC1CC(F)OC1=O 117.4, Cl-H in Cl 103.0
ΔH = 219.2 - 220.4 = -1.2 kcal/mol